Bond lengths and angles of O=C1C[C@H]([N+](=O)[O-])C(=O)O1, computed (gas phase, atoms numbered as in the SMILES, hydrogens last):

bond: length (Å)
O1=C2: 1.183
C2-C3: 1.511
C3-C4: 1.514
C4-N5: 1.501
N5=O6: 1.214
N5-O7: 1.222
C4-C8: 1.532
C8=O9: 1.185
C8-O10: 1.366
O10-C2: 1.392
C3-H11: 1.086
C3-H12: 1.088
C4-H13: 1.083

angle: value (degrees)
O1-C2-C3: 129.1
O1-C2-O10: 121.6
C3-C2-O10: 109.3
C2-C3-C4: 104.5
C3-C4-N5: 111.4
C3-C4-C8: 104.1
N5-C4-C8: 106.6
C4-N5-O6: 117.5
C4-N5-O7: 115.8
O6-N5-O7: 126.6
C4-C8-O9: 127.0
C4-C8-O10: 109.4
O9-C8-O10: 123.6
C8-O10-C2: 111.6